**Calculated reaction energies (gas phase, 298.15 K, from a machine-learned potential, ±3 kJ/mol)**

reaction	reaction enthalpy (kJ/mol)
CP(C)(=O)c1cccc(CCO)c1 + O[N+](=O)[O-] → CP(C)(=O)c1cccc(CCO)c1[N+](=O)[O-] + O	-107
CP(C)(=O)c1cccc(CCO)c1 → CP(C)(=O)c1cccc(CC=O)c1 + [H][H]	77
CP(C)(=O)c1cccc(CCO)c1 → C=Cc1cccc(P(C)(C)=O)c1 + O	31
CP(C)(=O)c1cccc(CCO)c1 + ClCl → CP(C)(=O)c1cc(Cl)cc(CCO)c1 + Cl	-122
CP(C)(=O)c1cccc(CCO)c1 + C → CCO + Cc1cccc(P(C)(C)=O)c1	15
CP(C)(=O)c1cccc(CCO)c1 + O[N+](=O)[O-] → CP(C)(=O)c1ccc([N+](=O)[O-])c(CCO)c1 + O	-115
CP(C)(=O)c1cccc(CCO)c1 + ClCl → CP(=O)(CCl)c1cccc(CCO)c1 + Cl	-102
CP(C)(=O)c1cccc(CCO)c1 + C → CCc1cccc(P(C)(C)=O)c1 + CO	28
BrC(CCc1ccco1)c1ccncc1 + N → NC(CCc1ccco1)c1ccncc1 + Br	17
BrC(CCc1ccco1)c1ccncc1 + C → CCC(Br)c1ccncc1 + Cc1ccco1	15
BrC(CCc1ccco1)c1ccncc1 + ClCl → ClC(Cc1ccco1)C(Br)c1ccncc1 + Cl	-116
BrC(CCc1ccco1)c1ccncc1 + ClCl → Clc1cc(C(Br)CCc2ccco2)ccn1 + Cl	-128
BrC(CCc1ccco1)c1ccncc1 + O[N+](=O)[O-] → O=[N+]([O-])c1coc(CCC(Br)c2ccncc2)c1 + O	-113
BrC(CCc1ccco1)c1ccncc1 + ClCl → ClC(CC(Br)c1ccncc1)c1ccco1 + Cl	-117
BrC(CCc1ccco1)c1ccncc1 + Cl → ClC(CCc1ccco1)c1ccncc1 + Br	9
BrC(CCc1ccco1)c1ccncc1 → C(=Cc1ccncc1)Cc1ccco1 + Br	65
C=CN1CC1CCO + BrBr → OCCC1CN1C(Br)CBr	-130
C=CN1CC1CCO + C → C=CN1CC1CC + CO	33
C=CN1CC1CCO + C=CC=C → OCCC1CN1C1CC=CCC1	-175
C=CN1CC1CCO + O → OCCC1CN1CCO	-37
C=CN1CC1CCO + Br → OCCC1CN1CCBr	-67
C=CN1CC1CCO + Cl → CC(Cl)N1CC1CCO	-76
C=CN1CC1CCO + ClCl → C=CN1CC1CC(O)Cl + Cl	-138
C=CN1CC1CCO → C=CC1CN1C=C + O	36
COC(=O)c1oc(C)cc1C(F)(F)F + O → CO + Cc1cc(C(F)(F)F)c(C(=O)O)o1	23
COC(=O)c1oc(C)cc1C(F)(F)F + O[N+](=O)[O-] → COC(=O)c1oc(C)c([N+](=O)[O-])c1C(F)(F)F + O	-82
COC(=O)c1oc(C)cc1C(F)(F)F + ClCl → COC(=O)c1oc(C)c(Cl)c1C(F)(F)F + Cl	-97
COC(=O)c1oc(C)cc1C(F)(F)F + C → COC=O + Cc1cc(C(F)(F)F)c(C)o1	13
COC(=O)c1oc(C)cc1C(F)(F)F + ClCl → COC(=O)c1oc(CCl)cc1C(F)(F)F + Cl	-101
COC(=O)c1oc(C)cc1C(F)(F)F + ClCl → Cc1cc(C(F)(F)F)c(C(=O)OCCl)o1 + Cl	-116
COC(=O)CC(=O)CC(=O)OC + NO → COC(=O)CC(CC(=O)OC)=NO + O	-51
COC(=O)CC(=O)CC(=O)OC + CO → COC(=O)CC(O)(CC(=O)OC)OC	-56
COC(=O)CC(=O)CC(=O)OC + [H][H] → COC(=O)CC(O)CC(=O)OC	-80
COC(=O)CC(=O)CC(=O)OC + C → COC(=O)CC(C)=O + COC(C)=O	6
COC(=O)CC(=O)CC(=O)OC + C → CCC(=O)CC(=O)OC + COC=O	34
COC(=O)CC(=O)CC(=O)OC + ClCl → COC(=O)CC(=O)CC(=O)OCCl + Cl	-109
COC(=O)CC(=O)CC(=O)OC + CN → CN=C(CC(=O)OC)CC(=O)OC + O	-6
COC(=O)CC(=O)CC(=O)OC + C#N → COC(=O)CC(O)(C#N)CC(=O)OC	-55
N#CCNC(=O)c1cccc(C=O)c1 + O[N+](=O)[O-] → N#CCNC(=O)c1cc(C=O)ccc1[N+](=O)[O-] + O	-95
N#CCNC(=O)c1cccc(C=O)c1 + O → N#CCNC(=O)c1cccc(C(O)O)c1	-16
N#CCNC(=O)c1cccc(C=O)c1 + O → NC(=O)CNC(=O)c1cccc(C=O)c1	-96
N#CCNC(=O)c1cccc(C=O)c1 + CN → CN=Cc1cccc(C(=O)NCC#N)c1 + O	-24
N#CCNC(=O)c1cccc(C=O)c1 + ClCl → N#CCNC(=O)c1cc(C=O)ccc1Cl + Cl	-110
N#CCNC(=O)c1cccc(C=O)c1 + OO → N#CCNC(=O)c1cccc(C(=O)O)c1 + O	-365
N#CCNC(=O)c1cccc(C=O)c1 + O → N#CCN + O=Cc1cccc(C(=O)O)c1	11
N#CCNC(=O)c1cccc(C=O)c1 + CO → COC(O)c1cccc(C(=O)NCC#N)c1	-35
COC(=O)C1CC1[Si](C)(C)C + C → CC1CC1[Si](C)(C)C + COC=O	50
COC(=O)C1CC1[Si](C)(C)C + O → CO + C[Si](C)(C)C1CC1C(=O)O	20
COC(=O)C1CC1[Si](C)(C)C + [H][H] → COC(=O)CCC[Si](C)(C)C	-132
COC(=O)C1CC1[Si](C)(C)C + [H][H] → COC(=O)C(C)C[Si](C)(C)C	-136
COC(=O)C1CC1[Si](C)(C)C + ClCl → COC(=O)C1C(Cl)C1[Si](C)(C)C + Cl	-117
COC(=O)C1CC1[Si](C)(C)C + ClCl → COC(=O)C1CC1[Si](C)(C)CCl + Cl	-107
CON1CCOC(N(C)C)C1 + ClCl → CON1CCOC(N(C)CCl)C1 + Cl	-135
CON1CCOC(N(C)C)C1 + ClCl → CON1CCOC(Cl)(N(C)C)C1 + Cl	-146